**Calculated geometry (isolated molecules, Å, at the energy minimum)**

CCCC(=C=O)c1ccc(C(F)(F)F)cc1, C12H11F3O

Rotational constants (GHz): 1.107, 0.237, 0.214

27
C12H11F3O
C -3.301 -1.339 0.436
C -2.881 0.015 -0.116
C -2.163 0.876 0.924
C -0.842 0.291 1.382
C -0.783 -0.205 2.606
O -0.744 -0.630 3.686
C 0.352 0.237 0.529
C 1.493 -0.483 0.913
C 2.621 -0.514 0.113
C 2.631 0.170 -1.101
C 3.869 0.179 -1.942
F 4.697 1.178 -1.597
F 3.593 0.341 -3.241
F 4.567 -0.956 -1.819
C 1.510 0.884 -1.500
C 0.380 0.916 -0.692
H -2.435 -1.915 0.759
H -3.965 -1.221 1.294
H -3.828 -1.923 -0.316
H -3.759 0.562 -0.465
H -2.234 -0.129 -0.983
H -2.814 1.005 1.791
H -1.981 1.878 0.530
H 1.496 -1.032 1.846
H 3.489 -1.077 0.424
H 1.514 1.412 -2.442
H -0.481 1.478 -1.021

CC(=O)N[C@]12CCCC[C@@H]1CC[C@H](/C=C/[C@H]1CC[C@H](NN)C1)CC2, C20H35N3O

Rotational constants (GHz): 0.526, 0.081, 0.077

59
C20H35N3O
C -3.409 -0.595 -4.160
C -3.492 0.069 -2.803
O -4.438 -0.136 -2.059
N -2.450 0.883 -2.498
C -2.295 1.672 -1.268
C -3.499 2.614 -1.093
C -3.643 3.621 -2.223
C -2.380 4.461 -2.346
C -1.157 3.573 -2.523
C -1.008 2.517 -1.419
C 0.259 1.686 -1.667
C 1.016 1.207 -0.433
C 0.181 0.489 0.651
C 1.113 -0.410 1.422
C 1.071 -1.742 1.474
C 2.050 -2.622 2.185
C 2.793 -3.587 1.250
C 3.945 -4.130 2.109
C 4.158 -3.097 3.239
N 3.782 -3.709 4.514
N 4.185 -2.963 5.659
C 3.211 -1.942 2.903
C -1.070 -0.205 0.113
C -2.260 0.739 -0.051
H -2.508 -0.340 -4.715
H -4.283 -0.304 -4.739
H -3.449 -1.672 -4.017
H -1.756 0.998 -3.213
H -4.398 2.008 -0.992
H -3.355 3.151 -0.151
H -3.830 3.095 -3.163
H -4.510 4.257 -2.041
H -2.457 5.161 -3.180
H -2.258 5.059 -1.438
H -0.249 4.178 -2.543
H -1.209 3.078 -3.500
H -0.894 3.052 -0.469
H 0.020 0.819 -2.287
H 0.952 2.287 -2.262
H 1.799 0.524 -0.772
H 1.530 2.055 0.028
H -0.170 1.254 1.353
H 1.917 0.108 1.938
H 0.276 -2.268 0.955
H 1.510 -3.226 2.922
H 2.153 -4.373 0.852
H 3.183 -3.016 0.405
H 3.670 -5.089 2.552
H 4.851 -4.287 1.529
H 5.201 -2.752 3.278
H 4.236 -4.609 4.591
H 5.028 -2.430 5.456
H 3.455 -2.298 5.869
H 2.912 -1.380 3.788
H 3.708 -1.250 2.219
H -0.861 -0.736 -0.820
H -1.374 -0.966 0.833
H -2.322 1.368 0.842
H -3.180 0.156 -0.087

CC(=O)N[C@]12CCCC[C@@H]1CC[C@H](/C=C\[C@H]1CC[C@H](NN)C1)CC2, C20H35N3O

Rotational constants (GHz): 0.408, 0.104, 0.096

59
C20H35N3O
C 0.893 -1.970 5.597
C 1.229 -0.984 4.500
O 2.334 -0.469 4.432
N 0.221 -0.735 3.625
C 0.265 0.204 2.495
C 0.636 1.612 2.993
C -0.364 2.182 3.985
C -1.748 2.242 3.358
C -2.168 0.873 2.842
C -1.154 0.246 1.875
C -1.675 -1.120 1.402
C -1.341 -1.511 -0.036
C 0.118 -1.294 -0.464
C 0.434 -2.199 -1.619
C 0.650 -1.846 -2.890
C 0.628 -0.467 -3.462
C 1.997 0.023 -3.947
C 1.669 1.220 -4.852
C 0.216 1.009 -5.330
N -0.621 2.081 -4.788
N -1.915 2.164 -5.379
C -0.205 -0.339 -4.740
C 1.122 -1.499 0.682
C 1.354 -0.233 1.503
H 1.635 -2.765 5.581
H -0.101 -2.404 5.505
H 0.974 -1.460 6.555
H -0.651 -1.193 3.814
H 0.675 2.263 2.114
H 1.636 1.575 3.420
H -0.390 1.556 4.882
H -0.043 3.174 4.303
H -1.730 2.947 2.521
H -2.486 2.615 4.070
H -3.129 0.941 2.329
H -2.328 0.200 3.693
H -1.076 0.911 1.007
H -2.763 -1.127 1.504
H -1.316 -1.906 2.070
H -1.593 -2.567 -0.166
H -1.985 -0.960 -0.726
H 0.228 -0.259 -0.793
H 0.487 -3.256 -1.369
H 0.881 -2.634 -3.602
H 0.241 0.250 -2.736
H 2.472 -0.774 -4.524
H 2.666 0.278 -3.126
H 1.719 2.148 -4.279
H 2.363 1.312 -5.685
H 0.151 0.996 -6.427
H -0.174 2.970 -4.968
H -1.884 1.845 -6.345
H -2.525 1.534 -4.877
H -1.279 -0.399 -4.563
H 0.064 -1.147 -5.425
H 0.817 -2.332 1.322
H 2.082 -1.786 0.250
H 1.512 0.596 0.806
H 2.272 -0.332 2.081

O=C(C[N+](=O)[O-])NCC(F)(F)F, C4H5F3N2O3

Rotational constants (GHz): 1.963, 0.461, 0.412

17
C4H5F3N2O3
O 1.212 1.123 1.236
C 0.165 0.749 0.752
C -1.055 1.661 0.868
N -2.358 0.944 0.972
O -2.710 0.280 0.001
O -2.987 1.064 2.004
N -0.003 -0.414 0.082
C 1.109 -1.293 -0.151
C 1.594 -1.199 -1.581
F 2.618 -2.031 -1.779
F 1.993 0.032 -1.893
F 0.623 -1.535 -2.441
H -0.945 2.266 1.758
H -1.118 2.280 -0.025
H -0.897 -0.599 -0.346
H 0.834 -2.328 0.039
H 1.924 -1.001 0.506

CC(=O)Oc1cc(C(=O)O)no1, C6H5NO5

Rotational constants (GHz): 2.726, 0.471, 0.403

17
C6H5NO5
C 1.311 2.566 2.266
C 1.079 1.266 1.569
O 1.620 0.224 1.769
O 0.099 1.436 0.606
C -0.269 0.386 -0.145
C 0.064 -0.924 -0.256
C -0.793 -1.349 -1.299
C -0.910 -2.709 -1.895
O -0.247 -3.633 -1.520
O -1.811 -2.816 -2.879
N -1.554 -0.388 -1.758
O -1.224 0.734 -1.021
H 2.063 2.428 3.033
H 0.379 2.915 2.705
H 1.637 3.312 1.545
H 0.783 -1.493 0.296
H -2.227 -1.953 -3.016